Computed enthalpies of isomers of C2H6BrNO (gas phase, 298.15 K, machine-learned potential, ±0.2 kcal/mol)

isomer: enthalpy above the lowest of these (kcal/mol)
C[C@@](N)(O)Br: 0.0
N[C@@H](O)CBr: 5.7
N[C@@H](Br)CO: 7.6
OCNCBr: 11.4
NCOCBr: 17.1